**Reaction energies, computed (gas phase, 298.15 K, from a machine-learned potential, ±0.6 kcal/mol)**

reaction: type | ΔH (kcal/mol) | Gibbs energy of reaction (kcal/mol) | log10 K
NC1COC1(O)OC(F)Cl + Cl → NC1COC1(O)OCF + ClCl: reverse of the chlorination of a saturated carbon | 28.4 | 27.9 | -20.4
NC1(Cl)COC1(O)OCF + Cl → NC1COC1(O)OCF + ClCl: reverse of the chlorination of a saturated carbon | 30.1 | 29.1 | -21.4
CC(O)CSCC(F)(F)F → C=CCSCC(F)(F)F + O: reverse of the addition of water to the C=C bond | 12.3 | 1.0 | -0.7
FC(F)(F)CSCC1CC=CCC1 → C=CCSCC(F)(F)F + C=CC=C: reverse of the Diels-Alder reaction with 1,3-butadiene | 38.2 | 23.1 | -16.9
FCCN=CC(Cl)Cl + Cl → FCCN=CCCl + ClCl: reverse of the chlorination of a saturated carbon | 25.9 | 25.3 | -18.5
CC=NCCF + CCl → FCCN=CCCl + C: reverse of the exchange of groups with methane | -2.0 | -0.6 | 0.4
O=C(O)C=CCCl + O → O=C(O)CC(O)CCl: reverse of the loss of water | -11.9 | -0.2 | 0.1
O=C(O)CC=CCl + O → O=C(O)CC(O)CCl: reverse of the loss of water | -12.5 | -0.5 | 0.4